Bond lengths and angles, calculated (gas phase, atoms numbered as in the SMILES, hydrogens last)

CC(C)c1ccccc1SC[C@@H]1C[C@](C)(Br)[C@@H]1C=O

bond	length (Å)
C1-C2	1.524
C2-C3	1.530
C2-C4	1.513
C4:C5	1.398
C5:C6	1.389
C6:C7	1.390
C7:C8	1.387
C8:C9	1.397
C9-S10	1.776
S10-C11	1.815
C11-C12	1.512
C12-C13	1.548
C13-C14	1.535
C14-C15	1.513
C14-Br16	1.957
C14-C17	1.560
C17-C18	1.507
C18=O19	1.208
C9:C4	1.406
C17-C12	1.554

angle	value (degrees)
C1-C2-C3	110.4
C1-C2-C4	113.8
C3-C2-C4	109.9
C2-C4-C5	121.1
C2-C4-C9	121.2
C5-C4-C9	117.7
C4-C5-C6	121.8
C5-C6-C7	119.9
C6-C7-C8	119.4
C7-C8-C9	120.8
C8-C9-S10	118.9
C8-C9-C4	120.3
S10-C9-C4	120.7
C9-S10-C11	100.6

CC(C)c1ccccc1SC[C@@H]1C[C@](C)(Br)[C@H]1C=O

bond	length (Å)
C1-C2	1.523
C2-C3	1.531
C2-C4	1.512
C4:C5	1.398
C5:C6	1.389
C6:C7	1.391
C7:C8	1.387
C8:C9	1.397
C9-S10	1.778
S10-C11	1.812
C11-C12	1.512
C12-C13	1.549
C13-C14	1.536
C14-C15	1.512
C14-Br16	1.955
C14-C17	1.559
C17-C18	1.500
C18=O19	1.210
C9:C4	1.407
C17-C12	1.546

angle	value (degrees)
C1-C2-C3	110.2
C1-C2-C4	113.8
C3-C2-C4	110.1
C2-C4-C5	121.3
C2-C4-C9	121.1
C5-C4-C9	117.6
C4-C5-C6	121.9
C5-C6-C7	119.9
C6-C7-C8	119.4
C7-C8-C9	120.8
C8-C9-S10	119.3
C8-C9-C4	120.4
S10-C9-C4	120.3
C9-S10-C11	102.1

CC(C)c1ccccc1[Si](C)(C)C

bond	length (Å)
C1-C2	1.528
C2-C3	1.528
C2-C4	1.515
C4:C5	1.397
C5:C6	1.388
C6:C7	1.389
C7:C8	1.389
C8:C9	1.404
C9-Si10	1.883
Si10-C11	1.873
Si10-C12	1.873
Si10-C13	1.870
C9:C4	1.409

angle	value (degrees)
C1-C2-C3	111.0
C1-C2-C4	111.6
C3-C2-C4	111.3
C2-C4-C5	118.4
C2-C4-C9	122.1
C5-C4-C9	119.5
C4-C5-C6	121.5
C5-C6-C7	119.6
C6-C7-C8	119.4
C7-C8-C9	122.1
C8-C9-Si10	118.0
C8-C9-C4	117.9
Si10-C9-C4	124.1
C9-Si10-C11	111.3